# Computed reaction energies (isolated molecules, 298.15 K, ±3 kJ/mol)

reaction,ΔH (kJ/mol)
O=C(O)c1ccc(C(=O)OO)o1 + methane (C) ⇌ Cc1ccc(C(=O)O)o1 + performic acid (O=COO),14
CC(=S)OCCN + chlorine (ClCl) ⇌ CC(=S)OCC(N)Cl + hydrogen chloride (Cl),-142
CC(=O)c1cncnc1 + methane (C) ⇌ acetaldehyde (CC=O) + Cc1cncnc1,34
COC(=O)c1c[nH]c2cc(N(C)C)ccc12 + chlorine (ClCl) ⇌ COC(=O)c1c[nH]c2cc(N(C)C)c(Cl)cc12 + hydrogen chloride (Cl),-115
CC(=O)c1cnc(-c2ccccc2)nc1 + hydroxylamine (NO) ⇌ CC(=NO)c1cnc(-c2ccccc2)nc1 + water (O),-45
CS(=O)(=O)Cc1cccc(F)c1 + nitric acid (O[N+](=O)[O-]) ⇌ CS(=O)(=O)Cc1ccc([N+](=O)[O-])c(F)c1 + water (O),-93
CS(=O)(=O)C(N)C(=O)OCCN + chlorine (ClCl) ⇌ NCCOC(=O)C(N)S(=O)(=O)CCl + hydrogen chloride (Cl),-99
C=CC(N=C=O)C(F)(F)F + hydrogen chloride (Cl) ⇌ O=C=NC(CCCl)C(F)(F)F,-70